Tautomeric equilibria, computed (isolated molecules, 298.15 K, ±0.019 eV)

| tautomer A | tautomer B | ΔH (A to B) (eV) | ΔG (A to B) (eV) |
| --- | --- | --- | --- |
| CC(O)=NC=[N+](C)[O-] | CC(=O)NC=[N+](C)[O-] | -0.259 | -0.319 |
| C=C(O)NC=[N+](C)[O-] | CC(=O)NC=[N+](C)[O-] | -1.035 | -1.052 |
| CS(=O)(=O)C(=O)C(O)OCO | CS(=O)(=O)C(O)C(=O)OCO | -0.831 | -0.817 |
| CS(=O)(=O)C(O)=C(O)OCO | CS(=O)(=O)C(O)C(=O)OCO | -0.864 | -0.880 |